## Electron affinities of radicals, computed (isolated molecules, 298.15 K, ±1.9 kJ/mol)

radical	anion	electron affinity (kJ/mol)
C=C(C)C1C=C1C[NH]	C=C(C)C1C=C1C[NH-]	104